## Effects of one substituent, computed (gas phase, 298.15 K, from a machine-learned potential, ±2 kJ/mol)

### Bond dissociation enthalpy

substituent: molecule | product | bond dissociation enthalpy (kJ/mol)
ethynyl: C#CCCCCC(N)=O | C#C[CH]CCCC(N)=O + [H] | 374
azidocarbonyl: [N-]=[N+]=NC(=O)CCCCC(N)=O | [N-]=[N+]=NC(=O)[CH]CCCC(N)=O + [H] | 382
carboxy: NC(=O)CCCCC(=O)O | NC(=O)CCC[CH]C(=O)O + [H] | 389
methylsulfonyl: CS(=O)(=O)CCCCC(N)=O | CS(=O)(=O)[CH]CCCC(N)=O + [H] | 410
isopropyl: CC(C)CCCCC(N)=O | CC(C)[CH]CCCC(N)=O + [H] | 414

carbamoyl: COCOC(=O)c1cccc(C(N)=O)c1 | COCOC(=O)c1[c]ccc(C(N)=O)c1 + [H] | 477
isopropyl: COCOC(=O)c1cccc(C(C)C)c1 | COCOC(=O)c1[c]ccc(C(C)C)c1 + [H] | 477
vinyl: C=Cc1cccc(C(=O)OCOC)c1 | C=Cc1cc[c]c(C(=O)OCOC)c1 + [H] | 478
acetoxy: COCOC(=O)c1cccc(OC(C)=O)c1 | COCOC(=O)c1[c]ccc(OC(C)=O)c1 + [H] | 478
cyano: COCOC(=O)c1cccc(C#N)c1 | COCOC(=O)c1[c]ccc(C#N)c1 + [H] | 479

### Deprotonation enthalpy

substituent: molecule | product | deprotonation enthalpy (kJ/mol)
hydroxy: CC(=O)CC(N)CO | CC(=O)CC([NH-])CO | 1580
formyl: CC(=O)CC(N)CC=O | CC(=O)CC([NH-])CC=O | 1583
acetoxy: CC(=O)CC(N)COC(C)=O | CC(=O)CC([NH-])COC(C)=O | 1590
methylthio: CSCC(N)CC(C)=O | CSCC([NH-])CC(C)=O | 1602
methoxy: COCC(N)CC(C)=O | COCC([NH-])CC(C)=O | 1606